**Enthalpies of isomers (computed, isolated molecules, 298.15 K, from a machine-learned potential, ±1 kJ/mol)**

C7H15OP:

| isomer | relative enthalpy (kJ/mol) |
| --- | --- |
| CO[C@H]1CC[C@@H]1P(C)C | 0.0 |
| CO[C@H]1CC[C@H]1P(C)C | 1.6 |

C15H19NO:

| isomer | relative enthalpy (kJ/mol) |
| --- | --- |
| Oc1ccccc1/C=C/[C@H]1CC[C@@H]2CC[C@@H]2N1 | 0.0 |
| Oc1ccccc1/C=C/[C@H]1CC[C@H]2CC[C@H]2N1 | 0.6 |
| Oc1ccccc1/C=C/[C@H]1CC[C@@H]2CC[C@H]2N1 | 26.8 |
| Oc1ccccc1/C=C/[C@H]1CC[C@H]2CC[C@@H]2N1 | 47.1 |